Electron affinities of radicals (computed, gas phase, 298.15 K, ±0.5 kcal/mol)

{"radical": "[CH2]C(=O)CC1CN1CC(C)=O", "anion": "[CH2-]C(=O)CC1CN1CC(C)=O", "electron_affinity_kcal_per_mol": 51.8}
{"radical": "CC(=O)[CH]C1CN1CC(C)=O", "anion": "CC(=O)[CH-]C1CN1CC(C)=O", "electron_affinity_kcal_per_mol": 52.3}
{"radical": "CC(=O)[CH]N1CC1CC(C)=O", "anion": "CC(=O)[CH-]N1CC1CC(C)=O", "electron_affinity_kcal_per_mol": 37.9}
{"radical": "[CH2]C(=O)CN1CC1CC(C)=O", "anion": "[CH2-]C(=O)CN1CC1CC(C)=O", "electron_affinity_kcal_per_mol": 46.4}
{"radical": "[CH2]S(=O)(=O)C1CC(N)C(=O)O1", "anion": "[CH2-]S(=O)(=O)C1CC(N)C(=O)O1", "electron_affinity_kcal_per_mol": 65.3}
{"radical": "CS(=O)(=O)[C]1CC(N)C(=O)O1", "anion": "CS(=O)(=O)[C-]1CC(N)C(=O)O1", "electron_affinity_kcal_per_mol": 53.0}
{"radical": "CS(=O)(=O)C1C[C](N)C(=O)O1", "anion": "CS(=O)(=O)C1C[C-](N)C(=O)O1", "electron_affinity_kcal_per_mol": 40.6}
{"radical": "CS(=O)(=O)C1CC([NH])C(=O)O1", "anion": "CS(=O)(=O)C1CC([NH-])C(=O)O1", "electron_affinity_kcal_per_mol": 44.6}
{"radical": "[CH2]C(=O)Nc1nc(C(C)(C)C)co1", "anion": "[CH2-]C(=O)Nc1nc(C(C)(C)C)co1", "electron_affinity_kcal_per_mol": 47.3}
{"radical": "CC(=O)[N]c1nc(C(C)(C)C)co1", "anion": "CC(=O)[N-]c1nc(C(C)(C)C)co1", "electron_affinity_kcal_per_mol": 64.5}
{"radical": "[NH]C(=O)c1cccnc1C(=O)O", "anion": "[NH-]C(=O)c1cccnc1C(=O)O", "electron_affinity_kcal_per_mol": 90.0}
{"radical": "NC(=O)c1cccnc1C([O])=O", "anion": "NC(=O)c1cccnc1C(=O)[O-]", "electron_affinity_kcal_per_mol": 98.1}
{"radical": "[CH2]C(=O)c1cc(CO)c([N+](=O)[O-])c(SCOC)n1", "anion": "[CH2-]C(=O)c1cc(CO)c([N+](=O)[O-])c(SCOC)n1", "electron_affinity_kcal_per_mol": 59.0}
{"radical": "COCSc1nc(C(C)=O)cc(C[O])c1[N+](=O)[O-]", "anion": "COCSc1nc(C(C)=O)cc(C[O-])c1[N+](=O)[O-]", "electron_affinity_kcal_per_mol": 65.5}
{"radical": "CN(C)C1=Cc2cccc([N+](=O)[O-])c2[N]1", "anion": "CN(C)c1cc2cccc([N+](=O)[O-])c2[n-]1", "electron_affinity_kcal_per_mol": 61.9}